# Tautomers (computed, isolated molecules, 298.15 K, ±0.02 eV)

tautomer A: tautomer B, ΔH (A to B) (eV), ΔG (A to B) (eV)
- C=C(O)Oc1cccc2ccc(C(C)C)cc12: CC(=O)Oc1cccc2ccc(C(C)C)cc12, -1.036, -1.061
- C=C(O)NC=C(O)N(C)CO: CC(=O)NCC(=O)N(C)CO, -2.016, -2.044
- CC(=O)NC=C(O)N(C)CO: CC(=O)NCC(=O)N(C)CO, -0.885, -0.923
- CC(O)=NCC(=O)N(C)CO: CC(=O)NCC(=O)N(C)CO, -0.470, -0.526
- CC(O)=NC=C(O)N(C)CO: CC(=O)NCC(=O)N(C)CO, -1.323, -1.333
- CC1CC(Br)=C(O)O1: CC1CC(Br)C(=O)O1, -1.029, -1.006